# Computed electron affinities of radicals (isolated molecules, 298.15 K, machine-learned potential, ±0.6 kcal/mol)

radical,anion,electron affinity (kcal/mol)
[CH2]S(=O)(=O)CC(=O)Oc1ccccc1,[CH2-]S(=O)(=O)CC(=O)Oc1ccccc1,60.5
CS(=O)(=O)[CH]C(=O)Oc1ccccc1,CS(=O)(=O)[CH-]C(=O)Oc1ccccc1,78.2